Reaction thermochemistry, computed (isolated molecules, 298.15 K, ±2 kJ/mol):

reaction: type, reaction enthalpy (kJ/mol)
O=C(O)CC(=O)CF + water (O) -> O=C(O)CC(O)(O)CF: hydration of the carbonyl group, -43
O=C(O)CC(=O)CF + hydroxylamine (NO) -> O=C(O)CC(CF)=NO + water (O): oxime formation, -52